# Bond lengths and angles of CO[C@H]1CN[C@H](Cc2ccccc2)[C@@H](NOC(F)(F)F)[C@@H](C)C1 (calculated, isolated molecules, atoms numbered as in the SMILES, hydrogens last)

bond: length (Å)
C1-O2: 1.410
O2-C3: 1.420
C3-C4: 1.525
C4-N5: 1.457
N5-C6: 1.458
C6-C7: 1.537
C7-C8: 1.506
C8:C9: 1.395
C9:C10: 1.392
C10:C11: 1.389
C11:C12: 1.392
C12:C13: 1.389
C6-C14: 1.545
C14-N15: 1.470
N15-O16: 1.449
O16-C17: 1.353
C17-F18: 1.332
C17-F19: 1.328
C17-F20: 1.324
C14-C21: 1.538
C21-C22: 1.526
C21-C23: 1.532
C23-C3: 1.517
C13:C8: 1.397

angle: value (degrees)
C1-O2-C3: 113.7
O2-C3-C4: 110.5
O2-C3-C23: 106.1
C4-C3-C23: 114.3
C3-C4-N5: 111.1
C4-N5-C6: 115.8
N5-C6-C7: 108.7
N5-C6-C14: 113.2
C7-C6-C14: 111.0
C6-C7-C8: 114.7
C7-C8-C9: 120.3
C7-C8-C13: 121.3
C9-C8-C13: 118.4
C8-C9-C10: 121.1